# Conformers, calculated (isolated molecules, atoms numbered as in the SMILES, hydrogens last, ±0.004 eV)

## CC(=O)C/C=C/C=N/C=O

conformer,shape,relative energy (eV)
1,C1-C2-C4-C5 -170°; C2-C4-C5-C6 133°; C5-C6-C7-N8 179°; C7-N8-C9-O10 -47°,0.000
2,C1-C2-C4-C5 90°; C2-C4-C5-C6 -116°; C5-C6-C7-N8 179°; C7-N8-C9-O10 -45°,0.022
3,C1-C2-C4-C5 -169°; C2-C4-C5-C6 131°; C5-C6-C7-N8 -179°; C7-N8-C9-O10 179°,0.048
4,C1-C2-C4-C5 73°; C2-C4-C5-C6 111°; C5-C6-C7-N8 180°; C7-N8-C9-O10 -44°,0.056
5,C1-C2-C4-C5 81°; C2-C4-C5-C6 15°; C5-C6-C7-N8 180°; C7-N8-C9-O10 47°,0.064

19
CC(=O)C/C=C/C=N/C=O conformer 1, 0.000 eV
C -1.073 3.280 -1.635
C -0.208 2.076 -1.375
O 0.984 2.078 -1.578
C -0.928 0.843 -0.854
C -0.000 -0.230 -0.398
C -0.128 -0.886 0.762
C 0.795 -1.938 1.139
N 0.680 -2.559 2.252
C 1.586 -3.608 2.478
O 1.855 -4.468 1.676
H -1.943 3.002 -2.230
H -0.499 4.047 -2.144
H -1.442 3.669 -0.685
H -1.548 0.479 -1.681
H -1.621 1.132 -0.062
H 0.823 -0.473 -1.061
H -0.925 -0.662 1.460
H 1.599 -2.179 0.439
H 1.993 -3.604 3.496

19
CC(=O)C/C=C/C=N/C=O conformer 2, 0.022 eV
C 1.521 -0.877 -2.496
C 0.167 -1.449 -2.182
O -0.703 -1.574 -3.013
C -0.088 -1.832 -0.727
C -0.662 -0.651 -0.011
C -0.061 -0.012 1.000
C -0.662 1.151 1.623
N -0.097 1.749 2.603
C -0.741 2.908 3.073
O -1.183 3.780 2.368
H 2.279 -1.648 -2.356
H 1.752 -0.067 -1.803
H 1.548 -0.516 -3.519
H 0.835 -2.151 -0.244
H -0.804 -2.653 -0.730
H -1.620 -0.291 -0.373
H 0.895 -0.339 1.391
H -1.619 1.499 1.227
H -0.756 2.971 4.167

19
CC(=O)C/C=C/C=N/C=O conformer 3, 0.048 eV
C 0.160 -0.204 3.790
C 0.290 -0.666 2.364
O 0.165 -1.825 2.042
C 0.608 0.414 1.340
C 0.476 -0.062 -0.064
C -0.202 0.591 -1.017
C -0.293 0.070 -2.364
N -0.931 0.694 -3.286
C -0.912 0.030 -4.534
O -1.463 0.456 -5.510
H 1.042 0.366 4.084
H 0.031 -1.059 4.445
H -0.699 0.462 3.880
H 1.638 0.731 1.538
H -0.019 1.289 1.524
H 0.954 -1.005 -0.302
H -0.709 1.527 -0.820
H 0.209 -0.886 -2.559
H -0.346 -0.923 -4.551

19
CC(=O)C/C=C/C=N/C=O conformer 4, 0.056 eV
C 3.065 -1.093 -0.073
C 1.924 -1.395 -1.008
O 2.049 -1.371 -2.209
C 0.582 -1.741 -0.370
C -0.055 -0.527 0.227
C -1.157 0.057 -0.263
C -1.719 1.238 0.361
N -2.770 1.804 -0.103
C -3.252 2.902 0.633
O -3.356 2.932 1.834
H 3.911 -0.708 -0.633
H 3.356 -2.009 0.443
H 2.764 -0.375 0.689
H 0.750 -2.486 0.412
H -0.053 -2.167 -1.143
H 0.419 -0.089 1.100
H -1.668 -0.336 -1.132
H -1.210 1.635 1.243
H -3.580 3.729 -0.008

## CC(=O)C/C=C\C=N/C=O

conformer,shape,relative energy (eV)
1,C1-C2-C4-C5 -176°; C2-C4-C5-C6 136°; C5-C6-C7-N8 -178°; C7-N8-C9-O10 -73°,0.000
2,C1-C2-C4-C5 173°; C2-C4-C5-C6 -122°; C5-C6-C7-N8 52°; C7-N8-C9-O10 -112°,0.005
3,C1-C2-C4-C5 86°; C2-C4-C5-C6 -108°; C5-C6-C7-N8 178°; C7-N8-C9-O10 -70°,0.008

19
CC(=O)C/C=C\C=N/C=O conformer 1, 0.000 eV
C -1.476 -3.084 0.819
C -0.550 -1.957 1.189
O 0.378 -2.105 1.950
C -0.857 -0.611 0.550
C 0.153 0.433 0.898
C 0.722 1.320 0.068
C 0.455 1.403 -1.363
N 1.011 2.206 -2.185
C 1.927 3.175 -1.775
O 1.640 4.183 -1.179
H -1.398 -3.288 -0.250
H -2.511 -2.804 1.018
H -1.217 -3.975 1.381
H -1.845 -0.309 0.916
H -0.974 -0.759 -0.523
H 0.443 0.453 1.940
H 1.428 2.032 0.473
H -0.272 0.717 -1.787
H 2.944 2.971 -2.140

19
CC(=O)C/C=C\C=N/C=O conformer 2, 0.005 eV
C -1.611 -1.143 1.903
C -0.539 -0.143 1.581
O -0.528 0.979 2.036
C 0.558 -0.623 0.640
C 1.484 0.479 0.247
C 1.754 0.909 -0.992
C 1.149 0.429 -2.244
N -0.091 0.333 -2.520
C -1.099 0.777 -1.669
O -1.867 0.045 -1.095
H -2.212 -1.296 1.007
H -1.173 -2.102 2.179
H -2.236 -0.768 2.707
H 1.123 -1.386 1.185
H 0.101 -1.121 -0.213
H 2.013 0.954 1.063
H 2.537 1.647 -1.123
H 1.839 0.159 -3.041
H -1.201 1.872 -1.649

19
CC(=O)C/C=C\C=N/C=O conformer 3, 0.008 eV
C 2.123 1.271 0.668
C 2.406 -0.091 0.096
O 3.411 -0.348 -0.524
C 1.328 -1.152 0.310
C 0.324 -1.035 -0.797
C -0.929 -0.561 -0.715
C -1.560 -0.112 0.520
N -2.738 0.372 0.632
C -3.552 0.600 -0.478
O -3.363 1.460 -1.302
H 2.860 1.985 0.315
H 1.120 1.599 0.393
H 2.160 1.216 1.757
H 1.815 -2.124 0.261
H 0.872 -1.027 1.290
H 0.691 -1.329 -1.773
H -1.520 -0.492 -1.618
H -0.994 -0.202 1.442
H -4.453 -0.030 -0.476

## CC(=O)C/C=C\C=N\C=O

conformer,shape,relative energy (eV)
1,C1-C2-C4-C5 -168°; C2-C4-C5-C6 144°; C5-C6-C7-N8 180°; C7-N8-C9-O10 -43°,0.000
2,C1-C2-C4-C5 166°; C2-C4-C5-C6 -138°; C5-C6-C7-N8 180°; C7-N8-C9-O10 42°,0.001
3,C1-C2-C4-C5 89°; C2-C4-C5-C6 -107°; C5-C6-C7-N8 178°; C7-N8-C9-O10 44°,0.002
4,C1-C2-C4-C5 -78°; C2-C4-C5-C6 -78°; C5-C6-C7-N8 178°; C7-N8-C9-O10 -51°,0.027

19
CC(=O)C/C=C\C=N\C=O conformer 1, 0.000 eV
C -1.307 -0.980 2.920
C -1.679 -0.135 1.732
O -2.517 0.734 1.790
C -0.943 -0.459 0.439
C -1.142 0.578 -0.617
C -0.234 0.995 -1.513
C 1.124 0.496 -1.602
N 1.932 0.939 -2.494
C 3.242 0.432 -2.435
O 3.880 0.291 -1.421
H -1.318 -2.037 2.655
H -1.992 -0.789 3.741
H -0.290 -0.735 3.229
H 0.106 -0.643 0.669
H -1.348 -1.420 0.100
H -2.126 1.028 -0.632
H -0.499 1.758 -2.233
H 1.454 -0.272 -0.901
H 3.659 0.219 -3.427

19
CC(=O)C/C=C\C=N\C=O conformer 2, 0.001 eV
C -1.931 1.760 -2.030
C -0.931 1.994 -0.930
O -0.282 3.011 -0.849
C -0.798 0.871 0.089
C 0.417 1.016 0.945
C 1.257 0.039 1.322
C 1.120 -1.356 0.954
N 1.973 -2.228 1.350
C 1.774 -3.535 0.870
O 1.474 -3.813 -0.265
H -2.868 1.380 -1.624
H -1.541 1.000 -2.708
H -2.102 2.680 -2.580
H -0.850 -0.085 -0.429
H -1.699 0.927 0.711
H 0.628 2.027 1.267
H 2.112 0.275 1.941
H 0.275 -1.664 0.337
H 1.973 -4.300 1.629

19
CC(=O)C/C=C\C=N\C=O conformer 3, 0.002 eV
C -2.177 -0.983 0.129
C -2.200 0.394 0.733
O -3.209 1.054 0.829
C -0.858 0.952 1.201
C -0.218 1.669 0.050
C 0.833 1.259 -0.679
C 1.560 0.025 -0.457
N 2.527 -0.314 -1.227
C 3.099 -1.573 -0.971
O 2.470 -2.577 -0.743
H -3.141 -1.213 -0.312
H -1.946 -1.712 0.908
H -1.390 -1.056 -0.622
H -0.230 0.149 1.580
H -1.061 1.660 2.002
H -0.703 2.595 -0.234
H 1.179 1.860 -1.508
H 1.272 -0.621 0.373
H 4.192 -1.568 -1.052

19
CC(=O)C/C=C\C=N\C=O conformer 4, 0.027 eV
C 0.643 -2.789 0.776
C 0.604 -1.307 1.034
O 1.605 -0.632 1.104
C -0.775 -0.674 1.176
C -1.392 -0.496 -0.187
C -1.083 0.483 -1.051
C -0.116 1.534 -0.781
N 0.151 2.408 -1.679
C 1.041 3.431 -1.313
O 0.930 4.112 -0.325
H -0.062 -3.052 -0.013
H 0.332 -3.316 1.679
H 1.647 -3.095 0.502
H -0.653 0.277 1.688
H -1.413 -1.318 1.781
H -2.118 -1.237 -0.498
H -1.563 0.525 -2.020
H 0.390 1.552 0.185
H 1.830 3.594 -2.058

## C#C[C@@H]1C[C@@H](/C=C/C=C)CN[C@H]1CC(C)C

conformer,shape,relative energy (eV)
1,C4-C5-C6-C7 4°; C6-C7-C8-C9 -179°; N11-C12-C13-C14 -61°; C12-C13-C14-C15 -153°; C2 on C3 axial; C6 on C5 equatorial; C13 on C12 axial,0.000
2,C4-C5-C6-C7 2°; C6-C7-C8-C9 -180°; N11-C12-C13-C14 -59°; C12-C13-C14-C15 81°; C2 on C3 axial; C6 on C5 equatorial; C13 on C12 axial,0.021
3,C4-C5-C6-C7 123°; C6-C7-C8-C9 -179°; N11-C12-C13-C14 -53°; C12-C13-C14-C15 178°; C2 on C3 axial; C6 on C5 equatorial; C13 on C12 axial,0.024
4,C4-C5-C6-C7 -119°; C6-C7-C8-C9 -180°; N11-C12-C13-C14 -133°; C12-C13-C14-C15 67°; C2 on C3 axial; C6 on C5 equatorial; C13 on C12 axial,0.035
5,C4-C5-C6-C7 -120°; C6-C7-C8-C9 180°; N11-C12-C13-C14 -178°; C12-C13-C14-C15 54°; C2 on C3 axial; C6 on C5 equatorial; C13 on C12 axial,0.036

## C#C[C@@H]1C[C@@H](/C=C\C=C)CN[C@H]1CC(C)C

conformer,shape,relative energy (eV)
1,C4-C5-C6-C7 -81°; C6-C7-C8-C9 180°; N11-C12-C13-C14 76°; C12-C13-C14-C15 172°; C2 on C3 equatorial; C6 on C5 axial; C13 on C12 equatorial,0.000
2,C4-C5-C6-C7 -82°; C6-C7-C8-C9 180°; N11-C12-C13-C14 -171°; C12-C13-C14-C15 56°; C2 on C3 equatorial; C6 on C5 axial; C13 on C12 equatorial,0.028
3,C4-C5-C6-C7 124°; C6-C7-C8-C9 173°; N11-C12-C13-C14 -61°; C12-C13-C14-C15 180°; C2 on C3 equatorial; C6 on C5 axial; C13 on C12 equatorial,0.095
4,C4-C5-C6-C7 -83°; C6-C7-C8-C9 179°; N11-C12-C13-C14 49°; C12-C13-C14-C15 -75°; C2 on C3 equatorial; C6 on C5 axial; C13 on C12 equatorial,0.128

## C#C[C@@H]1C[C@H](/C=C/C=C)CN[C@H]1CC(C)C

conformer,shape,relative energy (eV)
1,C4-C5-C6-C7 121°; C6-C7-C8-C9 180°; N11-C12-C13-C14 -56°; C12-C13-C14-C15 -59°; C2 on C3 equatorial; C6 on C5 equatorial; C13 on C12 equatorial,0.000
2,C4-C5-C6-C7 -3°; C6-C7-C8-C9 180°; N11-C12-C13-C14 76°; C12-C13-C14-C15 172°; C2 on C3 equatorial; C6 on C5 equatorial; C13 on C12 equatorial,0.069
3,C4-C5-C6-C7 123°; C6-C7-C8-C9 -180°; N11-C12-C13-C14 -78°; C12-C13-C14-C15 -167°; C2 on C3 equatorial; C6 on C5 equatorial; C13 on C12 equatorial,0.074
4,C4-C5-C6-C7 120°; C6-C7-C8-C9 180°; N11-C12-C13-C14 62°; C12-C13-C14-C15 96°; C2 on C3 equatorial; C6 on C5 equatorial; C13 on C12 equatorial,0.078
5,C4-C5-C6-C7 -3°; C6-C7-C8-C9 -180°; N11-C12-C13-C14 -64°; C12-C13-C14-C15 79°; C2 on C3 equatorial; C6 on C5 equatorial; C13 on C12 equatorial,0.107